Enthalpies of isomers of C16H26N4OS, computed (gas phase, 298.15 K, machine-learned potential, ±0.3 kcal/mol):

| isomer | ΔH relative to the lowest isomer listed (kcal/mol) |
| --- | --- |
| c1cnc(OCCC[C@@H]2NCCC[C@H]3CCCCS[C@@H]32)nn1 | 0.0 |
| c1cnc(OCCC[C@@H]2NCCC[C@@H]3CCCCS[C@@H]32)nn1 | 0.6 |
| c1cnc(OCCC[C@@H]2NCCC[C@@H]3CCCCS[C@H]32)nn1 | 0.6 |
| c1cnc(OCCC[C@@H]2NCCC[C@H]3CCCCS[C@H]32)nn1 | 1.3 |